Geometry of C#Cc1cc(/C=N\O)n[nH]1, C6H5N3O, computed (isolated molecules, Å, at the energy minimum)

15
C6H5N3O
H -3.5403 -0.7084 3.2829
C -1.7390 -0.5557 1.9134
H 0.7217 -1.7536 2.0911
C -0.3913 0.2417 -0.1031
N 1.4953 1.1096 -2.5669
N 1.4884 -0.9283 0.4066
C 1.7657 0.3244 -1.5935
O 0.1945 1.6212 -2.4847
C -2.6946 -0.6406 2.6446
H 0.1501 2.1774 -3.2650
C -0.6100 -0.4637 1.0624
H -1.0790 0.8894 -0.6087
C 0.9328 -0.0817 -0.4726
N 0.5421 -1.1404 1.3167
H 2.7634 -0.0914 -1.6232

Rotational constants (GHz): 3.314, 0.785, 0.634